# Calculated conformers (gas phase, atoms numbered as in the SMILES, hydrogens last, machine-learned potential, ±0.4 kJ/mol)

## O=C(F)/C=C/[C@@H](O)c1ccco1

| conformer | shape | energy above the lowest (kJ/mol) |
| --- | --- | --- |
| 1 | O1-C2-C4-C5 -180°; C4-C5-C6-O7 -4°; C5-C6-O7-H16 174°; C5-C6-C8-C9 -14° | 0.0 |
| 2 | O1-C2-C4-C5 1°; C4-C5-C6-O7 -3°; C5-C6-O7-H16 172°; C5-C6-C8-C9 -9° | 0.3 |
| 3 | O1-C2-C4-C5 178°; C4-C5-C6-O7 0°; C5-C6-O7-H16 80°; C5-C6-C8-C9 117° | 2.2 |
| 4 | O1-C2-C4-C5 -3°; C4-C5-C6-O7 -1°; C5-C6-O7-H16 81°; C5-C6-C8-C9 117° | 3.0 |
| 5 | O1-C2-C4-C5 -180°; C4-C5-C6-O7 -133°; C5-C6-O7-H16 73°; C5-C6-C8-C9 109° | 4.2 |

## O=C(F)/C=C/CO

| conformer | shape | energy above the lowest (kJ/mol) |
| --- | --- | --- |
| 1 | O1-C2-C4-C5 -1°; C4-C5-C6-O7 0°; C5-C6-O7-H12 180° | 0.0 |
| 2 | O1-C2-C4-C5 179°; C4-C5-C6-O7 -3°; C5-C6-O7-H12 -72° | 0.1 |
| 3 | O1-C2-C4-C5 -1°; C4-C5-C6-O7 126°; C5-C6-O7-H12 -63° | 4.6 |
| 4 | O1-C2-C4-C5 180°; C4-C5-C6-O7 133°; C5-C6-O7-H12 170° | 6.4 |
| 5 | O1-C2-C4-C5 -180°; C4-C5-C6-O7 124°; C5-C6-O7-H12 74° | 7.7 |

## O=C(O)C(=O)/C=C\[C@@H](O)C(=O)O

| conformer | shape | energy above the lowest (kJ/mol) |
| --- | --- | --- |
| 1 | O1-C2-O3-H13 -180°; O1-C2-C4-O5 179°; C2-C4-C6-C7 -174°; C6-C7-C8-O9 145°; C7-C8-O9-H17 124°; hydrogen bond O3-H···O5 2.00 Å; hydrogen bond O9-H···O11 2.04 Å | 0.0 |
| 2 | O1-C2-O3-H13 180°; O1-C2-C4-O5 -179°; C2-C4-C6-C7 170°; C6-C7-C8-O9 61°; C7-C8-O9-H17 -75°; hydrogen bond O3-H···O5 2.02 Å; hydrogen bond O9-H···O5 1.91 Å; hydrogen bond O12-H···O9 1.91 Å | 0.6 |
| 3 | O1-C2-O3-H13 0°; O1-C2-C4-O5 -175°; C2-C4-C6-C7 169°; C6-C7-C8-O9 62°; C7-C8-O9-H17 -74°; hydrogen bond O9-H···O5 1.88 Å; hydrogen bond O12-H···O9 1.90 Å | 7.4 |
| 4 | O1-C2-O3-H13 -176°; O1-C2-C4-O5 171°; C2-C4-C6-C7 -41°; C6-C7-C8-O9 101°; C7-C8-O9-H17 -77°; hydrogen bond O3-H···O5 1.95 Å; hydrogen bond O9-H···O1 1.94 Å; hydrogen bond O12-H···O9 1.91 Å | 8.4 |

## O=C(O)C(=O)/C=C\[C@@H](O)C(F)F

| conformer | shape | energy above the lowest (kJ/mol) |
| --- | --- | --- |
| 1 | O1-C2-O3-H13 -179°; O1-C2-C4-O5 178°; C2-C4-C6-C7 -165°; C6-C7-C8-O9 156°; C7-C8-O9-H17 173°; hydrogen bond O3-H···O5 2.01 Å | 0.0 |
| 2 | O1-C2-O3-H13 180°; O1-C2-C4-O5 -179°; C2-C4-C6-C7 169°; C6-C7-C8-O9 68°; C7-C8-O9-H17 -74°; hydrogen bond O3-H···O5 2.01 Å; hydrogen bond O9-H···O5 1.99 Å | 0.4 |
| 3 | O1-C2-O3-H13 -180°; O1-C2-C4-O5 179°; C2-C4-C6-C7 -178°; C6-C7-C8-O9 -33°; C7-C8-O9-H17 52°; hydrogen bond O3-H···O5 2.00 Å; hydrogen bond O9-H···O5 1.78 Å | 3.1 |
| 4 | O1-C2-O3-H13 -180°; O1-C2-C4-O5 179°; C2-C4-C6-C7 -173°; C6-C7-C8-O9 142°; C7-C8-O9-H17 67°; hydrogen bond O3-H···O5 2.00 Å | 5.6 |
| 5 | O1-C2-O3-H13 0°; O1-C2-C4-O5 -174°; C2-C4-C6-C7 167°; C6-C7-C8-O9 69°; C7-C8-O9-H17 -73°; hydrogen bond O9-H···O5 1.98 Å | 8.4 |

## O=C(O)C(=O)/C=C/[C@@H](O)C1CC1

| conformer | shape | energy above the lowest (kJ/mol) |
| --- | --- | --- |
| 1 | O1-C2-O3-H13 -180°; O1-C2-C4-O5 179°; C2-C4-C6-C7 179°; C6-C7-C8-O9 -4°; C7-C8-O9-H17 167°; hydrogen bond O3-H···O5 1.99 Å | 0.0 |
| 2 | O1-C2-O3-H13 179°; O1-C2-C4-O5 -176°; C2-C4-C6-C7 7°; C6-C7-C8-O9 -3°; C7-C8-O9-H17 89°; hydrogen bond O3-H···O5 1.92 Å | 5.2 |
| 3 | O1-C2-O3-H13 -180°; O1-C2-C4-O5 179°; C2-C4-C6-C7 177°; C6-C7-C8-O9 -7°; C7-C8-O9-H17 88°; hydrogen bond O3-H···O5 2.00 Å | 5.4 |
| 4 | O1-C2-O3-H13 -180°; O1-C2-C4-O5 -180°; C2-C4-C6-C7 -180°; C6-C7-C8-O9 123°; C7-C8-O9-H17 -58°; hydrogen bond O3-H···O5 2.00 Å | 5.8 |
| 5 | O1-C2-O3-H13 -179°; O1-C2-C4-O5 179°; C2-C4-C6-C7 -2°; C6-C7-C8-O9 -2°; C7-C8-O9-H17 -165°; hydrogen bond O3-H···O5 1.92 Å | 6.4 |